Calculated isomers (gas phase, 298.15 K)

**C13H14FN (±0.7 kcal/mol)**

isomer: relative enthalpy (kcal/mol)
C[C@H](CN)c1cc(F)c2ccccc2c1: 0.0
NC/C=C/C=C/C=C/c1ccc(F)cc1: 39.1
C=CC(C=C)N/C=C\c1ccc(F)cc1: 51.1

**C8H4F3N3O4 (±0.3 kcal/mol)**

C#CO/N=C\O/N=C/c1nocc1OC(F)(F)F: 0.0
C#CO/N=C\O/N=C\c1nocc1OC(F)(F)F: 1.8
C#CO/N=C/O/N=C/c1nocc1OC(F)(F)F: 1.9
C#CO/N=C/O/N=C\c1nocc1OC(F)(F)F: 4.2

**C16H25N3O3S2 (±0.3 kcal/mol)**

CC(=O)NCOc1nc(CCC[C@H]2CCC[C@@H]3CSCS[C@H]23)no1: 0.0
CC(=O)NCOc1nc(CCC[C@H]2CCC[C@H]3CSCS[C@@H]23)no1: 4.1
CC(=O)NCOc1nc(CCC[C@H]2CCC[C@@H]3CSCS[C@@H]23)no1: 4.1